## Computed tautomers (isolated molecules, 298.15 K, from a machine-learned potential, ±1.9 kJ/mol)

tautomer A: tautomer B; ΔH (A to B) (kJ/mol); ΔG (A to B) (kJ/mol)
C=C(O)OCC(C)(C)F: CC(=O)OCC(C)(C)F; -108; -109
C=C(O)OCC(C)(C)N(C)C: CC(=O)OCC(C)(C)N(C)C; -98; -104